Calculated positions (Å), relaxed molecules. Atoms in no particular order

Positions:
C1 -0.954 -2.623 -0.181
C2 -0.215 0.541 0.405
H3 0.398 1.601 -2.042
C4 -2.228 3.260 -1.203
H5 -1.717 -0.250 -0.885
C6 -0.130 -2.196 -1.137
C7 -0.686 0.108 -0.951
F8 2.189 -1.354 2.925
C9 -0.635 1.262 -1.956
C10 0.883 0.063 0.969
O11 0.124 -0.913 -1.515
C12 2.360 -0.044 2.742
H13 -2.865 4.054 -0.906
O14 1.274 0.545 2.209
H15 -1.045 -3.686 -0.028
H16 -1.522 -1.964 0.454
F17 3.441 0.100 1.972
H18 1.514 -0.694 0.530
H19 -0.796 1.300 0.910
H20 -0.945 0.882 -2.929
H21 0.454 -2.877 -1.739
F22 2.596 0.519 3.909
C23 -1.499 2.368 -1.557

SMILES: C#CC[C@H](/C=C/OC(F)(F)F)OC=C


Positions:
O1 -0.177 -0.258 2.048
H2 1.037 0.796 -1.375
H3 -0.211 0.023 -2.328
O4 -1.355 -0.901 -0.214
C5 -0.352 -0.217 -0.316
O6 1.402 0.871 0.931
C7 0.405 0.203 0.953
N8 0.203 0.240 -1.441
H9 -0.955 -0.758 1.741

SMILES: NC(=O)C(=O)O


Positions:
C1 -1.797 -0.376 2.068
H2 -3.297 0.604 0.987
C3 -1.436 1.086 0.088
H4 -1.765 1.945 -0.489
C5 -1.393 -1.326 2.686
N6 1.401 0.304 -2.029
H7 -2.291 1.655 1.946
H8 -0.052 1.695 -2.028
O9 1.320 -1.908 -1.310
H10 3.739 0.076 -1.461
C11 -0.363 0.400 -0.320
H12 3.746 -1.535 -0.847
N13 3.235 -0.703 -1.080
C14 0.351 0.821 -1.518
H15 -0.019 -0.471 0.221
H16 -1.044 -2.168 3.231
C17 -2.265 0.774 1.300
C18 1.933 -0.871 -1.443

SMILES: C#CC/C=C/C=N\C(N)=O


Positions:
C1 0.061 1.450 -1.643
H2 -3.167 1.417 -0.623
C3 -1.084 1.080 -0.947
C4 0.676 1.398 1.850
H5 2.294 -2.076 0.482
H6 -0.154 -3.230 1.611
H7 0.513 -4.872 1.745
O8 1.237 -3.822 0.183
C9 -1.220 3.131 -2.822
H10 1.564 1.841 2.274
H11 0.873 2.767 -3.118
C12 1.595 -2.515 -0.236
C13 -0.082 0.403 2.669
H14 -3.300 3.247 -2.296
C15 -0.018 2.479 -2.578
H16 0.997 0.945 -1.460
C17 -2.358 2.748 -2.117
H18 -1.152 0.374 2.541
H19 1.504 -3.469 2.207
C20 0.751 -0.069 1.498
H21 2.125 -2.652 -1.177
H22 -1.271 3.926 -3.551
H23 0.281 0.162 3.656
H24 0.109 2.038 1.194
H25 -0.251 -1.891 -1.272
C26 0.747 -3.839 1.507
C27 0.403 -1.635 -0.449
C28 -2.295 1.727 -1.180
C29 0.064 -0.583 0.300
O30 -1.116 0.091 0.003
H31 1.673 -0.570 1.750

SMILES: COC/C=C(/Oc1ccccc1)C1CC1


Positions:
H1 0.253 3.083 1.096
C2 2.742 -0.522 -0.577
H3 -0.645 -2.513 0.124
C4 2.824 0.742 -0.129
O5 0.403 -0.785 -0.341
H6 -2.882 1.516 -0.628
H7 -2.239 0.591 -1.980
H8 -1.125 1.274 -0.775
H9 3.808 1.194 -0.108
C10 -2.102 0.815 -0.922
C11 -0.772 -1.611 -0.475
H12 3.648 -1.020 -0.890
C13 1.776 1.585 0.331
C14 -1.738 -0.136 1.702
H15 -2.500 0.523 2.115
H16 -0.789 0.395 1.643
H17 -1.634 -0.988 2.372
C18 0.979 2.395 0.741
O19 1.613 -2.509 -1.128
H20 -0.872 -1.922 -1.515
P21 -2.291 -0.726 0.055
C22 1.545 -1.378 -0.713

SMILES: C#C/C=C\C(=O)OCP(C)C


Positions:
O1 1.850 -0.978 -1.352
C2 -0.928 0.568 1.596
H3 -2.432 1.082 0.168
N4 -1.444 -0.606 -0.467
C5 1.678 0.022 1.779
H6 1.865 -0.957 -0.390
H7 -1.503 -0.220 2.081
H8 2.717 -0.172 1.891
C9 0.701 -0.244 -1.747
H10 0.751 0.782 -1.386
H11 -1.118 1.499 2.131
C12 0.498 0.255 1.692
H13 -0.793 1.442 -0.373
C14 -0.534 -0.971 -1.278
H15 0.714 -0.224 -2.836
C16 -1.409 0.708 0.149
H17 -0.613 -1.987 -1.659

SMILES: C#CCC/N=C\CO